## Reaction thermochemistry (computed, isolated molecules, 298.15 K, from a machine-learned potential, ±3 kJ/mol)

reaction: type; heat of reaction (kJ/mol); Gibbs energy of reaction (kJ/mol)
CCOC(=S)CC(F)F + C (methane) → CC(F)F + CCOC(C)=S: exchange of groups with methane; 0.2; -10.8
CCOC(=S)CC(F)F + ClCl (chlorine) → CCOC(=S)CC(F)(F)Cl + Cl (hydrogen chloride): chlorination of a saturated carbon; -117.1; -112.7
CCOC(=S)CC(F)F + ClCl (chlorine) → CC(Cl)OC(=S)CC(F)F + Cl (hydrogen chloride): chlorination of a saturated carbon; -122.5; -118.8
CCOC(=S)CC(F)F + C (methane) → CCOC(=S)CC + FCF: exchange of groups with methane; 32.2; 23.9